## Computed vibrations of O=C(O)C(=O)CC(=O)c1ccncc1, C9H7NO4 (gas phase, harmonic)

Harmonic vibrations (cm^-1): 23, 38, 65, 83, 122, 152, 175, 262, 305, 380, 388, 420, 425, 461, 530, 592, 623, 661, 673, 694, 747, 748, 788, 823, 876, 893, 956, 990, 1007, 1012, 1025, 1086, 1105, 1122, 1207, 1231, 1244, 1257, 1280, 1345, 1362, 1417, 1440, 1447, 1528, 1609, 1641, 1744, 1784, 1844, 3068, 3129, 3180, 3185, 3207, 3220, 3681
Zero-point energy: 4.110 eV
Entropy at 298.15 K (vibrations below 60 cm^-1 counted as 60): 463.7 J/(mol K)
Rotational constants (GHz): 1.917, 0.330, 0.321